Computed geometry (gas phase, Å, at the energy minimum):

31
C11H13NO6
H -3.028 1.044 -1.445
C -1.966 0.861 -1.492
C 1.404 -1.124 1.021
C -0.159 -2.060 2.515
N -2.162 0.844 -3.941
O 0.249 -1.934 1.240
C -1.320 -2.998 2.614
H 1.839 0.225 -1.764
H -1.644 -3.069 3.645
H 2.083 -1.194 1.868
H 3.292 2.684 0.429
H -2.131 -2.633 1.987
C -1.191 0.751 -0.344
H 1.882 -1.515 0.128
O -3.360 1.041 -3.805
H 0.454 0.412 -3.831
C 0.014 0.501 -2.850
H -1.029 -3.977 2.239
H 1.808 2.817 1.402
O 2.298 0.947 0.647
C 1.036 0.345 0.804
C 0.773 0.393 -1.694
H 0.609 0.394 2.687
C 0.178 0.517 -0.439
O -1.591 0.732 -5.016
H -1.642 0.853 0.630
O 0.356 -1.484 3.443
H 1.704 2.668 -0.367
C 2.260 2.364 0.522
C -1.347 0.732 -2.724
O 0.331 0.863 1.891

Structure: CO[C@](O)(COC(C)=O)c1ccc([N+](=O)[O-])cc1